**Enthalpies of homolysis (calculated, gas phase, 298.15 K, ±1.9 kJ/mol)**

**CC(C)(C#N)CC=O**

bond	radicals formed	enthalpy of homolysis (kJ/mol)
C-C	C[C](C)CC=O + [C]#N	484.7
C-H	[CH2]C(C)(C#N)CC=O + hydrogen atom ([H])	432.2
C-H	CC(C)(C#N)[CH]C=O + hydrogen atom ([H])	387.6
C-H	CC(C)(C#N)C[C]=O + hydrogen atom ([H])	373.4
C-C	[CH2]C(C)(C)C#N + formyl radical ([CH]=O)	349.0
C-C	methyl radical ([CH3]) + C[C](C#N)CC=O	334.0
C-C	C[C](C)C#N + [CH2]C=O	296.2

**CC(C)(C#N)CCN**

bond	radicals formed	enthalpy of homolysis (kJ/mol)
C-C	C[C](C)CCN + [C]#N	494.6
C-H	[CH2]C(C)(C#N)CCN + hydrogen atom ([H])	431.9
C-H	CC(C)(C#N)[CH]CN + hydrogen atom ([H])	419.3
N-H	CC(C)(C#N)CC[NH] + hydrogen atom ([H])	417.4
C-H	CC(C)(C#N)C[CH]N + hydrogen atom ([H])	377.2
C-N	[CH2]CC(C)(C)C#N + amino radical ([NH2])	355.7
C-C	[CH2]C(C)(C)C#N + [CH2]N	349.7
C-C	C[C](C)C#N + [CH2]CN	331.9
C-C	methyl radical ([CH3]) + C[C](C#N)CCN	330.1

**CC(C)(C#N)CCO**

bond	radicals formed	enthalpy of homolysis (kJ/mol)
C-C	C[C](C)CCO + [C]#N	494.6
O-H	CC(C)(C#N)CC[O] + hydrogen atom ([H])	440.0
C-H	[CH2]C(C)(C#N)CCO + hydrogen atom ([H])	431.2
C-H	CC(C)(C#N)[CH]CO + hydrogen atom ([H])	420.6
C-H	CC(C)(C#N)C[CH]O + hydrogen atom ([H])	391.5
C-O	[CH2]CC(C)(C)C#N + hydroxyl radical ([OH])	391.4
C-C	[CH2]C(C)(C)C#N + [CH2]O	367.5
C-C	methyl radical ([CH3]) + C[C](C#N)CCO	332.2
C-C	C[C](C)C#N + [CH2]CO	331.5